## Reaction enthalpies from bond strengths (computed, isolated molecules, 298.15 K, bond dissociation enthalpies in kJ/mol, from a machine-learned potential, ±3 kJ/mol)

OB(O)c1c[nH]nn1 + hydrogen chloride, Cl → OB(O)c1nn[nH]c1Cl + hydrogen, [H][H]; broken C-H in OB(O)c1c[nH]nn1 509.2, Cl-H in hydrogen chloride, Cl 431.1; formed C-Cl in OB(O)c1nn[nH]c1Cl 394.0, H-H in hydrogen, [H][H] 435.4; ΔH 940.3 - 829.4 = 110.9 kJ/mol

OB(O)c1cccc(CCCC2CCCCCCC2)c1 + water, O → OC1CCCCCCC1 + CCCc1cccc(B(O)O)c1; broken C-C in OB(O)c1cccc(CCCC2CCCCCCC2)c1 356.7, O-H in water, O 496.4; formed C-O in OC1CCCCCCC1 387.5, C-H in CCCc1cccc(B(O)O)c1 417.5; ΔH 853.1 - 805.0 = 48.1 kJ/mol